Geometry (calculated, isolated molecules, Å, at the energy minimum)

CC(=O)C(=N)CCC(=O)O, C6H9NO3:

19
CC(=O)C(=N)CCC(=O)O C6H9NO3
N -1.809 0.308 -0.096
H 1.727 -0.668 0.114
C 0.569 -2.022 -1.044
H -0.609 2.250 3.026
H 1.048 1.366 -1.267
C -0.598 0.706 -0.098
C -0.112 1.437 1.134
H -1.934 2.305 1.825
C -1.106 1.718 2.221
O -0.528 -2.157 -1.524
H 0.769 -3.854 -0.753
C 1.306 -0.720 -0.889
H 2.154 -0.753 -1.574
H -1.535 0.785 2.581
H -2.010 -0.210 -0.952
O 1.296 -3.061 -0.595
C 0.417 0.483 -1.187
H -0.103 0.329 -2.131
O 1.057 1.758 1.209

Rotational constants (GHz): 2.399, 0.775, 0.703

CC(=O)CC(=N)C1CC1, C7H11NO:

20
CC(=O)CC(=N)C1CC1 C7H11NO
C 0.942 -0.913 0.018
C -1.804 1.639 1.067
C 0.227 0.073 -0.826
N -0.434 -0.318 -1.844
H 0.406 -2.717 1.202
C 0.300 -2.269 0.226
H -0.179 2.160 -1.076
H 1.376 1.800 -0.279
H 1.492 -0.501 0.851
C 0.329 1.511 -0.362
C 1.504 -2.151 -0.641
H 1.349 -2.215 -1.707
H -2.188 0.793 0.496
H -0.871 0.470 -2.315
H 2.447 -2.517 -0.266
C -0.300 1.662 1.016
O 0.383 1.772 2.009
H -2.140 1.583 2.097
H -0.648 -2.410 -0.270
H -2.194 2.546 0.604

Rotational constants (GHz): 2.699, 1.073, 0.955

CC(=O)CC(=N)COC(F)(F)F, C6H8F3NO2:

20
CC(=O)CC(=N)COC(F)(F)F C6H8F3NO2
H -0.916 -0.450 1.943
H -3.494 1.281 -0.921
H 1.283 -1.298 0.998
C 0.942 -0.773 0.105
H 1.622 1.601 -0.380
C -2.800 1.497 -0.116
O 2.044 -0.515 -0.764
H 0.190 -1.384 -0.397
H -1.066 1.333 1.883
F 2.027 -2.521 -1.725
N 0.780 1.692 0.187
F 3.723 -1.206 -1.922
C 0.336 0.547 0.503
C -0.940 0.426 1.296
F 3.322 -2.189 -0.048
C 2.762 -1.594 -1.107
O -2.330 -0.846 -0.154
H -2.070 2.248 -0.422
C -2.080 0.248 0.299
H -3.338 1.903 0.741

Rotational constants (GHz): 1.946, 0.420, 0.391

CC(=O)CC(=N)CS(C)(=O)=O, C6H11NO3S:

22
CC(=O)CC(=N)CS(C)(=O)=O C6H11NO3S
H 1.458 -2.671 2.191
O -0.808 0.357 -3.317
S -0.776 0.040 -1.921
C -0.173 1.475 -1.045
H 1.112 -2.250 0.482
N -0.899 1.425 1.220
O -0.017 -1.093 -1.461
H -0.908 2.267 -1.170
H 2.011 1.285 1.209
C 1.208 -0.590 1.798
H -2.792 -1.065 -1.768
H 0.749 1.735 -1.566
H -0.643 1.134 2.165
C 1.645 -1.964 1.390
O 0.727 -0.346 2.885
C 1.373 0.515 0.770
H -3.016 0.708 -1.697
C -2.430 -0.134 -1.339
C 0.043 1.158 0.411
H 1.856 0.135 -0.127
H 2.708 -1.948 1.144
H -2.426 -0.176 -0.254

Rotational constants (GHz): 1.749, 0.622, 0.554

CC(=O)CC(=N)C[Si](C)(C)C, C8H17NOSi:

28
CC(=O)CC(=N)C[Si](C)(C)C C8H17NOSi
C -1.109 0.954 -1.306
C 2.671 -1.161 0.395
H -0.408 -1.826 0.561
H 2.168 -0.301 3.527
H -0.830 1.701 -0.566
H 1.058 -1.633 3.215
H 0.771 2.227 1.388
C -0.448 -0.373 -1.000
H -3.281 1.141 -3.207
H 2.510 1.944 1.398
H -1.165 -0.292 1.009
H -4.305 0.003 -2.302
H 3.644 -0.865 0.790
C 1.232 -0.571 3.037
H 2.684 -0.991 -0.683
H -2.712 -0.499 -2.955
C 1.569 1.633 0.941
C -0.344 -0.741 0.446
H -0.812 1.266 -2.305
C -2.615 0.753 -1.230
H 0.428 -0.015 3.522
H 0.354 -1.953 -1.655
H 1.622 1.878 -0.120
O -3.214 0.911 -0.189
C -3.284 0.310 -2.500
N -0.042 -1.074 -1.988
Si 1.300 -0.195 1.212
H 2.557 -2.232 0.566

Rotational constants (GHz): 1.627, 0.501, 0.453

CC(=O)CC(=N)Cc1ccc(C#N)cc1, C12H12N2O:

27
CC(=O)CC(=N)Cc1ccc(C#N)cc1 C12H12N2O
C 0.683 0.840 4.003
H 2.269 -1.795 -2.395
N 0.516 -3.582 -4.814
H 0.469 -0.041 4.609
C -0.974 0.955 1.074
C 1.158 -0.286 -1.343
H 0.733 1.812 0.135
C 0.232 -1.691 -3.064
H -1.840 -1.369 -3.528
H 1.563 1.349 4.384
H 1.990 0.009 -0.717
C -0.310 -0.155 1.854
C 0.899 0.418 2.578
C 0.390 -2.738 -4.032
C -1.006 -1.062 -2.915
H 0.041 -0.934 1.178
H -0.194 1.486 4.060
C -0.071 0.354 -1.191
N -2.067 1.433 1.520
C -1.149 -0.047 -1.981
H -2.399 2.186 0.917
C 1.315 -1.302 -2.275
H -1.035 -0.556 2.557
H -2.109 0.439 -1.865
O 1.957 0.561 2.003
C -0.249 1.443 -0.163
H -0.812 2.274 -0.589

Rotational constants (GHz): 1.357, 0.291, 0.260